# Interaction energies of Clc1ccccc1 and N#Cc1ccccc1, Cl···C (computed, gas phase, molecules kept rigid in the shapes that they have in contact, zero with the same shapes far apart, from a machine-learned potential, ±0.4 kJ/mol)

{"distance_angstrom": 3.32, "energy_kj_per_mol": -12.1}
{"distance_angstrom": 3.52, "energy_kj_per_mol": -21.1}
{"distance_angstrom": 3.72, "energy_kj_per_mol": -23.1}
{"distance_angstrom": 3.92, "energy_kj_per_mol": -21.9}
{"distance_angstrom": 4.12, "energy_kj_per_mol": -19.4}
{"distance_angstrom": 4.42, "energy_kj_per_mol": -15.2}
{"distance_angstrom": 4.72, "energy_kj_per_mol": -11.6}
{"distance_angstrom": 5.22, "energy_kj_per_mol": -7.3}
{"distance_angstrom": 5.72, "energy_kj_per_mol": -4.6}
{"distance_angstrom": 6.72, "energy_kj_per_mol": -2.3}
{"distance_angstrom": 7.72, "energy_kj_per_mol": -1.2}
{"distance_angstrom": 9.72, "energy_kj_per_mol": -0.5}